Bonds broken and formed, computed (isolated molecules, 298.15 K, bond dissociation enthalpies in kcal/mol, ±0.6 kcal/mol)

COCC=CC(=O)C[N+](=O)[O-] + BrBr (bromine) → O=C(C=CBr)C[N+](=O)[O-] + COCBr: ΔH -3.7 kcal/mol
  broken: C-C in COCC=CC(=O)C[N+](=O)[O-] 98.4, Br-Br in BrBr (bromine) 46.0
  formed: C-Br in O=C(C=CBr)C[N+](=O)[O-] 78.8, C-Br in COCBr 69.3